Geometry of NS(=O)(=O)C[C@H]1CC[C@@H]2CCCCNC[C@H]2C1, C12H24N2O2S (calculated, gas phase, Å, at the energy minimum)

41
NS(=O)(=O)C[C@H]1CC[C@@H]2CCCCNC[C@H]2C1
N -3.339 2.169 -3.074
S -2.904 3.046 -1.746
O -3.529 2.429 -0.617
O -3.110 4.429 -2.044
C -1.155 2.784 -1.667
C -0.722 1.346 -1.397
C 0.699 1.130 -1.911
C 1.168 -0.288 -1.629
C 1.109 -0.662 -0.145
C 1.621 -2.102 0.040
C 2.579 -2.311 1.218
C 2.172 -1.690 2.549
C 0.890 -2.224 3.165
N -0.263 -2.080 2.282
C -0.550 -0.709 1.864
C -0.321 -0.439 0.374
C -0.787 0.989 0.083
H -3.642 2.776 -3.822
H -4.038 1.482 -2.832
H -0.780 3.146 -2.625
H -0.809 3.465 -0.887
H -1.384 0.675 -1.954
H 0.746 1.341 -2.982
H 1.367 1.843 -1.415
H 2.190 -0.422 -1.990
H 0.545 -0.994 -2.190
H 1.774 0.032 0.387
H 2.159 -2.396 -0.865
H 0.770 -2.772 0.134
H 2.736 -3.384 1.356
H 3.553 -1.892 0.947
H 2.974 -1.852 3.273
H 2.095 -0.606 2.437
H 1.008 -3.289 3.378
H 0.738 -1.713 4.127
H -1.073 -2.469 2.741
H 0.028 0.012 2.455
H -1.601 -0.487 2.067
H -0.968 -1.134 -0.176
H -1.802 1.132 0.455
H -0.146 1.687 0.636

Rotational constants (GHz): 1.003, 0.187, 0.169